Electron affinities of radicals, computed (isolated molecules, 298.15 K, machine-learned potential, ±2 kJ/mol)

| radical | anion | electron affinity (kJ/mol) |
| --- | --- | --- |
| [CH2]C(=O)NC(C)(C)CC | [CH2-]C(=O)NC(C)(C)CC | 152 |
| [CH2]S(=O)C(C)(C)CC | [CH2-]S(=O)C(C)(C)CC | 168 |
| CCC(C)(C)[CH]C(=O)O | CCC(C)(C)[CH-]C(=O)O | 175 |
| CCC(C)(C)[CH]C(C)=O | CCC(C)(C)[CH-]C(C)=O | 179 |
| CCC(C)(C)C[O] | CCC(C)(C)C[O-] | 187 |
| CCC(C)(C)CC[O] | CCC(C)(C)CC[O-] | 187 |
| [CH2]C(=O)CC(C)(C)CC | [CH2-]C(=O)CC(C)(C)CC | 189 |
| CCC(C)(C)[S] | CCC(C)(C)[S-] | 207 |
| [CH2]S(=O)(=O)C(C)(C)CC | [CH2-]S(=O)(=O)C(C)(C)CC | 218 |
| CCC(C)(C)[N]C(C)=O | CCC(C)(C)[N-]C(C)=O | 260 |
| CCC(C)(C)CC([O])=O | CCC(C)(C)CC(=O)[O-] | 329 |